Computed electron affinities of radicals (isolated molecules, 298.15 K, machine-learned potential, ±0.5 kcal/mol):

{"radical": "COC(=O)c1coc(C([O])=O)n1", "anion": "COC(=O)c1coc(C(=O)[O-])n1", "electron_affinity_kcal_per_mol": 95.2}
{"radical": "COC(=O)[CH]C(=N)OCCCO", "anion": "COC(=O)[CH-]C(=N)OCCCO", "electron_affinity_kcal_per_mol": 65.1}
{"radical": "COC(=O)CC(=N)OCCC[O]", "anion": "COC(=O)CC(=N)OCCC[O-]", "electron_affinity_kcal_per_mol": 49.7}